# Computed conformers of O=C(Oc1cncc(C(F)(F)F)c1)C1CCCCC1 (isolated molecules, atoms numbered as in the SMILES, hydrogens last, machine-learned potential, ±0.004 eV)

conformer: shape | relative energy (eV)
1: O1-C2-O3-C4 -1°; C2-O3-C4-C5 131°; C7-C8-C9-F10 72°; O1-C2-C14-C15 108°; C2 on C14 equatorial | 0.000
2: O1-C2-O3-C4 2°; C2-O3-C4-C5 63°; C7-C8-C9-F10 158°; O1-C2-C14-C15 21°; C2 on C14 equatorial | 0.011
3: O1-C2-O3-C4 -1°; C2-O3-C4-C5 59°; C7-C8-C9-F10 -156°; O1-C2-C14-C15 -24°; C2 on C14 equatorial | 0.012
4: O1-C2-O3-C4 1°; C2-O3-C4-C5 -85°; C7-C8-C9-F10 160°; O1-C2-C14-C15 17°; C2 on C14 equatorial | 0.018
5: O1-C2-O3-C4 -1°; C2-O3-C4-C5 124°; C7-C8-C9-F10 155°; O1-C2-C14-C15 121°; C2 on C14 axial | 0.028